# Bond lengths and angles (calculated, gas phase, atoms numbered as in the SMILES, hydrogens last)

## C#Cc1oc(OCC)c(C#N)c1[C@H](N)SC

bond,length (Å)
C1#C2,1.208
C2-C3,1.407
C3:O4,1.391
O4:C5,1.339
C5-O6,1.315
O6-C7,1.444
C7-C8,1.505
C5:C9,1.368
C9-C10,1.414
C10#N11,1.159
C9:C12,1.439
C12-C13,1.489
C13-N14,1.444
C13-S15,1.841
S15-C16,1.802
C12:C3,1.358

angle,value (degrees)
C1-C2-C3,178.7
C2-C3-O4,117.5
C2-C3-C12,132.4
O4-C3-C12,110.1
C3-O4-C5,106.5
O4-C5-O6,119.3
O4-C5-C9,111.5
O6-C5-C9,129.1
C5-O6-C7,117.1
O6-C7-C8,106.6
C5-C9-C10,126.2
C5-C9-C12,105.7
C10-C9-C12,128.0
C9-C10-N11,177.8

## C#Cc1occ(SC)c1C(=O)OC

bond,length (Å)
C1#C2,1.206
C2-C3,1.412
C3:O4,1.353
O4:C5,1.365
C5:C6,1.360
C6-S7,1.741
S7-C8,1.799
C6:C9,1.438
C9-C10,1.465
C10=O11,1.208
C10-O12,1.338
O12-C13,1.432
C9:C3,1.371

angle,value (degrees)
C1-C2-C3,178.5
C2-C3-O4,116.7
C2-C3-C9,133.2
O4-C3-C9,110.0
C3-O4-C5,107.2
O4-C5-C6,110.9
C5-C6-S7,129.1
C5-C6-C9,105.4
S7-C6-C9,125.5
C6-S7-C8,98.5
C6-C9-C10,124.5
C6-C9-C3,106.5
C10-C9-C3,129.0
C9-C10-O11,123.2

## C#Cc1ocnc1CN[C@H]1CNC[C@H](O)[C@H]1C(C)=O

bond,length (Å)
C1#C2,1.207
C2-C3,1.410
C3:O4,1.375
O4:C5,1.346
C5:N6,1.290
N6:C7,1.389
C7-C8,1.484
C8-N9,1.460
N9-C10,1.458
C10-C11,1.525
C11-N12,1.457
N12-C13,1.456
C13-C14,1.526
C14-O15,1.430
C14-C16,1.532
C16-C17,1.525
C17-C18,1.504
C17=O19,1.214
C7:C3,1.358
C16-C10,1.542

angle,value (degrees)
C1-C2-C3,178.2
C2-C3-O4,119.1
C2-C3-C7,133.0
O4-C3-C7,107.9
C3-O4-C5,103.9
O4-C5-N6,115.2
C5-N6-C7,104.3
N6-C7-C8,121.5
N6-C7-C3,108.7
C8-C7-C3,129.8
C7-C8-N9,109.8
C8-N9-C10,112.8
N9-C10-C11,110.2
N9-C10-C16,110.8

## C#Cc1ocnc1CN[C@H]1CNC[C@H](O)[C@@H]1C(C)=O

bond,length (Å)
C1#C2,1.207
C2-C3,1.409
C3:O4,1.371
O4:C5,1.346
C5:N6,1.291
N6:C7,1.387
C7-C8,1.490
C8-N9,1.464
N9-C10,1.467
C10-C11,1.530
C11-N12,1.454
N12-C13,1.456
C13-C14,1.522
C14-O15,1.414
C14-C16,1.537
C16-C17,1.517
C17-C18,1.497
C17=O19,1.220
C7:C3,1.360
C16-C10,1.536

angle,value (degrees)
C1-C2-C3,178.2
C2-C3-O4,119.1
C2-C3-C7,132.8
O4-C3-C7,108.0
C3-O4-C5,103.9
O4-C5-N6,115.2
C5-N6-C7,104.3
N6-C7-C8,122.7
N6-C7-C3,108.6
C8-C7-C3,128.6
C7-C8-N9,110.1
C8-N9-C10,114.0
N9-C10-C11,111.9
N9-C10-C16,110.4

## C#Cc1oncc1O

bond,length (Å)
C1#C2,1.207
C2-C3,1.408
C3:O4,1.358
O4:N5,1.382
N5:C6,1.309
C6:C7,1.415
C7-O8,1.347
C7:C3,1.361

angle,value (degrees)
C1-C2-C3,176.5
C2-C3-O4,120.2
C2-C3-C7,130.6
O4-C3-C7,109.2
C3-O4-N5,108.7
O4-N5-C6,106.6
N5-C6-C7,111.3
C6-C7-O8,125.5
C6-C7-C3,104.2
O8-C7-C3,130.3

## C#Cc1onnc1/N=N/c1cnn(COc2cocn2)n1

bond,length (Å)
C1#C2,1.205
C2-C3,1.409
C3:O4,1.331
O4:N5,1.455
N5:N6,1.245
N6:C7,1.379
C7-N8,1.387
N8=N9,1.258
N9-C10,1.396
C10:C11,1.409
C11:N12,1.325
N12:N13,1.336
N13-C14,1.442
C14-O15,1.409
O15-C16,1.355
C16:C17,1.350
C17:O18,1.371
O18:C19,1.344
C19:N20,1.291
N13:N21,1.320
C7:C3,1.367
N21:C10,1.332
N20:C16,1.379

angle,value (degrees)
C1-C2-C3,179.4
C2-C3-O4,119.8
C2-C3-C7,131.6
O4-C3-C7,108.6
C3-O4-N5,105.5
O4-N5-N6,108.5
N5-N6-C7,110.5
N6-C7-N8,127.6
N6-C7-C3,107.0
N8-C7-C3,125.4
C7-N8-N9,113.7
N8-N9-C10,111.8
N9-C10-C11,132.4
N9-C10-N21,118.6